**Enthalpies of isomers, computed (gas phase, 298.15 K)**

C7H12O2 (±0.19 kcal/mol)

isomer,ΔH relative to the lowest isomer listed (kcal/mol)
O=C[C@@H]1CCC[C@H](O)C1,0.0
O=C[C@@H]1CCC[C@@H](O)C1,0.0

C9H5BrClN (±0.5 kcal/mol)

isomer,ΔH relative to the lowest isomer listed (kcal/mol)
Clc1ccc2ccc(Br)cc2n1,0.0
Clc1ccc2ccc(Br)nc2c1,0.5

C4H10O3S2 (±0.4 kcal/mol)

isomer,ΔH relative to the lowest isomer listed (kcal/mol)
C[C@@H](CS)OS(C)(=O)=O,0.0
CSCCOS(C)(=O)=O,5.8
CS[C@@H](O)CS(C)(=O)=O,7.2
CSC[C@@H](O)S(C)(=O)=O,8.1
CS(=O)(=O)CSCCO,9.5
C[S@@](=O)[C@H](O)[C@@H](O)CS,16.0
CSCOCS(C)(=O)=O,20.0
COCSCS(C)(=O)=O,21.5